**Bond dissociation enthalpies, computed (gas phase, 298.15 K, ±0.4 kcal/mol)**

CNC(=O)N[SiH3]

bond	radicals formed	bond dissociation enthalpy (kcal/mol)
C-N	methyl radical, [CH3] + [NH]C(=O)N[SiH3]	91.0
Si-H	CNC(=O)N[SiH2] + hydrogen atom, [H]	92.8
C-H	[CH2]NC(=O)N[SiH3] + hydrogen atom, [H]	94.2
C-N	C[NH] + O=[C]N[SiH3]	95.5
C-N	CN[C]=O + [NH][SiH3]	103.1
N-H	C[N]C(=O)N[SiH3] + hydrogen atom, [H]	103.1
N-Si	CNC([NH])=O + [SiH3]	106.4
N-H	CNC(=O)[N][SiH3] + hydrogen atom, [H]	109.8

CC(C)(C=O)CN

bond	radicals formed	bond dissociation enthalpy (kcal/mol)
C-C	C[C](C)C=O + [CH2]N	69.7
C-C	methyl radical, [CH3] + C[C](C=O)CN	78.9
C-C	C[C](C)CN + formyl radical, [CH]=O	82.5
C-N	[CH2]C(C)(C)C=O + amino radical, [NH2]	86.4
C-H	CC(C)([C]=O)CN + hydrogen atom, [H]	89.5
C-H	CC(C)([CH]N)C=O + hydrogen atom, [H]	92.7
N-H	CC(C)(C=O)C[NH] + hydrogen atom, [H]	100.2
C-H	[CH2]C(C)(C=O)CN + hydrogen atom, [H]	101.4

COCC(F)NC(C)=O

bond	radicals formed	bond dissociation enthalpy (kcal/mol)
C-O	methyl radical, [CH3] + CC(=O)NC(F)C[O]	84.6
C-O	methoxy radical, C[O] + [CH2]C(F)NC(C)=O	87.1
C-C	[CH2]OC + CC(=O)N[CH]F	88.4
C-C	COCC(F)N[C]=O + methyl radical, [CH3]	89.3
C-H	CO[CH]C(F)NC(C)=O + hydrogen atom, [H]	95.8
C-N	COCC([NH])F + acetyl radical, C[C]=O	96.9
C-H	[CH2]OCC(F)NC(C)=O + hydrogen atom, [H]	97.2
C-H	[CH2]C(=O)NC(F)COC + hydrogen atom, [H]	98.5
C-H	COC[C](F)NC(C)=O + hydrogen atom, [H]	101.2
C-N	COC[CH]F + CC([NH])=O	102.2
N-H	COCC(F)[N]C(C)=O + hydrogen atom, [H]	108.9
C-F	COC[CH]NC(C)=O + fluorine atom, [F]	110.8